Proton affinities (calculated, gas phase, 298.15 K, machine-learned potential, ±0.5 kcal/mol)

**C#CCCCC#N**

{"ion_formed": "C#CCCCC#[NH+]", "atom": "N", "proton_affinity_kcal_per_mol": 191.6}

**C=CCC(=O)CC(N)=O**

{"ion_formed": "C=CCC(=O)CC(N)=[OH+]", "atom": "O", "proton_affinity_kcal_per_mol": 215.6}